Acidities of C=CCCC(=O)NO, calculated (gas phase, 298.15 K, machine-learned potential, ±1.9 kJ/mol)

ion formed: atom, deprotonation enthalpy (kJ/mol)
- C=CCCC(=O)[N-]O: N, 1428.8
- C=CCCC(=O)N[O-]: O, 1475.0
- C=CC[CH-]C(=O)NO: C, 1512.6